Torsional energies, calculated (isolated molecules, the rest relaxed at each angle, atoms numbered as in the SMILES, hydrogens last, machine-learned potential, ±0.1 kcal/mol):

CC[C@@H]1CCO1

C1-C2-C3-C4 angle (degrees): relative energy (kcal/mol)
-150: 2.9
-120: 3.2
-90: 0.8
-60: 0.6
-30: 3.8
0: 4.0
30: 1.3
60: 0.9
90: 3.5
120: 4.2
150: 0.9
180: 0.3

C=CCc1ccncn1

C2-C3-C4-C5 angle (degrees): relative energy (kcal/mol)
-150: 0.8
-120: 0.1
-90: 0.1
-60: 0.2
-30: 0.1
0: 0.4
30: 0.1
60: 0.2
90: 0.1
120: 0.1
150: 0.8
180: 1.4